Computed geometry of CS[C@@H]1O[C@@H](C(C)(C)C)C[C@H]2C[C@H](C#N)[C@H]([N+](=O)[O-])[C@@H]21, C14H22N2O3S (gas phase, Å, at the energy minimum):

Rotational constants (GHz): 0.556, 0.220, 0.175

42
C14H22N2O3S
C 1.714 3.294 -0.027
S 0.055 2.593 -0.062
C 0.413 1.126 0.944
O 1.291 0.213 0.312
C 0.780 -0.422 -0.870
C 1.938 -1.225 -1.476
C 1.465 -1.889 -2.769
C 2.453 -2.289 -0.509
C 3.074 -0.256 -1.810
C -0.488 -1.217 -0.553
C -1.494 -0.287 0.107
C -2.791 -0.899 0.656
C -3.001 -0.242 2.052
C -4.381 0.142 2.334
N -5.476 0.429 2.568
C -1.982 0.914 2.163
N -2.557 2.191 1.627
O -3.153 2.135 0.562
O -2.392 3.194 2.299
C -0.837 0.348 1.327
H 2.428 2.597 -0.457
H 2.001 3.548 0.991
H 1.687 4.200 -0.626
H 0.954 1.468 1.827
H 0.511 0.366 -1.585
H 1.023 -1.158 -3.449
H 0.731 -2.671 -2.580
H 2.313 -2.348 -3.277
H 3.310 -2.800 -0.948
H 1.694 -3.042 -0.298
H 2.767 -1.840 0.432
H 2.729 0.526 -2.489
H 3.461 0.217 -0.910
H 3.890 -0.790 -2.297
H -0.255 -2.046 0.120
H -0.898 -1.633 -1.474
H -1.755 0.504 -0.597
H -3.636 -0.694 0.005
H -2.708 -1.979 0.774
H -2.712 -0.953 2.828
H -1.710 1.148 3.187
H -0.456 -0.474 1.947